Computed proton affinities (isolated molecules, 298.15 K, machine-learned potential, ±2 kJ/mol)

**CC(CO)S(C)(=O)=O**

| ion formed | atom | proton affinity (kJ/mol) |
| --- | --- | --- |
| CC(CO)S(C)(=O)=[OH+] | O | 850 |

**CC(CO)[Si](C)(C)C**

| ion formed | atom | proton affinity (kJ/mol) |
| --- | --- | --- |
| CC(C[OH2+])[Si](C)(C)C | O | 816 |

**CC(CO)c1ccc(C#N)cc1**

| ion formed | atom | proton affinity (kJ/mol) |
| --- | --- | --- |
| CC(CO)c1ccc(C#[NH+])cc1 | N | 830 |
| CC(C[OH2+])c1ccc(C#N)cc1 | O | 784 |

**CC(CO)c1ccc(C(F)(F)F)cc1**

| ion formed | atom | proton affinity (kJ/mol) |
| --- | --- | --- |
| CC(C[OH2+])c1ccc(C(F)(F)F)cc1 | O | 794 |

**CC(CO)c1ccc(Cl)cc1**

| ion formed | atom | proton affinity (kJ/mol) |
| --- | --- | --- |
| CC(C[OH2+])c1ccc(Cl)cc1 | O | 805 |